**Calculated electron affinities of radicals (isolated molecules, 298.15 K, ±1.9 kJ/mol)**

radical	anion	electron affinity (kJ/mol)
[O]Cc1c[nH]c(Cl)c1	[O-]Cc1c[nH]c(Cl)c1	194
OCC1=C[N]C(Cl)=C1	OCc1c[n-]c(Cl)c1	260